Bond lengths and angles, computed (gas phase, atoms numbered as in the SMILES, hydrogens last)

Nc1ccc(/C=C/C=C/c2ccc(N)cc2)cc1

bond: length (Å)
N1-C2: 1.396
C2:C3: 1.394
C3:C4: 1.387
C4:C5: 1.398
C5-C6: 1.459
C6=C7: 1.348
C7-C8: 1.442
C8=C9: 1.348
C9-C10: 1.459
C10:C11: 1.398
C11:C12: 1.387
C12:C13: 1.394
C13-N14: 1.396
C13:C15: 1.399
C15:C16: 1.384
C5:C17: 1.401
C17:C18: 1.384
C18:C2: 1.399
C16:C10: 1.401
N1-H19: 1.006
N1-H20: 1.006
C3-H21: 1.082
C4-H22: 1.083
C6-H23: 1.086
C7-H24: 1.085
C8-H25: 1.085
C9-H26: 1.086
C11-H27: 1.083
C12-H28: 1.082
N14-H29: 1.006
N14-H30: 1.006
C15-H31: 1.083
C16-H32: 1.081
C17-H33: 1.081
C18-H34: 1.083

angle: value (degrees)
N1-C2-C3: 120.9
N1-C2-C18: 120.6
C3-C2-C18: 118.5
C2-C3-C4: 120.3
C3-C4-C5: 121.8
C4-C5-C6: 119.3
C4-C5-C17: 117.2
C6-C5-C17: 123.5
C5-C6-C7: 127.1
C6-C7-C8: 123.2
C7-C8-C9: 123.3
C8-C9-C10: 127.0
C9-C10-C11: 119.3
C9-C10-C16: 123.5

Nc1ccc(/C=C\C=C\c2ccc(N)cc2)cc1

bond: length (Å)
N1-C2: 1.397
C2:C3: 1.396
C3:C4: 1.386
C4:C5: 1.399
C5-C6: 1.466
C6=C7: 1.350
C7-C8: 1.446
C8=C9: 1.348
C9-C10: 1.459
C10:C11: 1.401
C11:C12: 1.384
C12:C13: 1.399
C13-N14: 1.396
C13:C15: 1.394
C15:C16: 1.387
C5:C17: 1.399
C17:C18: 1.387
C18:C2: 1.396
C16:C10: 1.398
N1-H19: 1.006
N1-H20: 1.006
C3-H21: 1.082
C4-H22: 1.082
C6-H23: 1.084
C7-H24: 1.085
C8-H25: 1.082
C9-H26: 1.086
C11-H27: 1.081
C12-H28: 1.083
N14-H29: 1.006
N14-H30: 1.006
C15-H31: 1.082
C16-H32: 1.083
C17-H33: 1.081
C18-H34: 1.083

angle: value (degrees)
N1-C2-C3: 120.7
N1-C2-C18: 120.7
C3-C2-C18: 118.5
C2-C3-C4: 120.4
C3-C4-C5: 121.7
C4-C5-C6: 119.4
C4-C5-C17: 117.3
C6-C5-C17: 123.3
C5-C6-C7: 127.8
C6-C7-C8: 126.9
C7-C8-C9: 122.5
C8-C9-C10: 126.8
C9-C10-C11: 123.4
C9-C10-C16: 119.4

O=CCC#CCBr

bond: length (Å)
O1=C2: 1.203
C2-C3: 1.517
C3-C4: 1.458
C4#C5: 1.206
C5-C6: 1.446
C6-Br7: 1.954
C2-H8: 1.103
C3-H9: 1.088
C3-H10: 1.094
C6-H11: 1.085
C6-H12: 1.085

angle: value (degrees)
O1-C2-C3: 123.2
C2-C3-C4: 111.2
C3-C4-C5: 177.2
C4-C5-C6: 178.9
C5-C6-Br7: 111.6

C[C@H](CC1CC1)C(N)=O

bond: length (Å)
C1-C2: 1.525
C2-C3: 1.529
C3-C4: 1.505
C4-C5: 1.499
C5-C6: 1.506
C2-C7: 1.519
C7-N8: 1.360
C7=O9: 1.217
C6-C4: 1.504
C1-H10: 1.090
C1-H11: 1.089
C1-H12: 1.089
C2-H13: 1.094
C3-H14: 1.094
C3-H15: 1.092
C4-H16: 1.083
C5-H17: 1.080
C5-H18: 1.079
C6-H19: 1.081
C6-H20: 1.079
N8-H21: 1.001
N8-H22: 1.004

angle: value (degrees)
C1-C2-C3: 111.1
C1-C2-C7: 109.2
C3-C2-C7: 109.1
C2-C3-C4: 113.2
C3-C4-C5: 119.5
C3-C4-C6: 119.0
C5-C4-C6: 60.2
C4-C5-C6: 60.0
C5-C6-C4: 59.7
C2-C7-N8: 115.8
C2-C7-O9: 122.0
N8-C7-O9: 122.1

CSCCc1ccc(N)cc1

bond: length (Å)
C1-S2: 1.804
S2-C3: 1.809
C3-C4: 1.530
C4-C5: 1.502
C5:C6: 1.393
C6:C7: 1.389
C7:C8: 1.395
C8-N9: 1.398
C8:C10: 1.397
C10:C11: 1.387
C11:C5: 1.395
C1-H12: 1.088
C1-H13: 1.086
C1-H14: 1.088
C3-H15: 1.090
C3-H16: 1.091
C4-H17: 1.094
C4-H18: 1.090
C6-H19: 1.082
C7-H20: 1.083
N9-H21: 1.006
N9-H22: 1.006
C10-H23: 1.082
C11-H24: 1.083

angle: value (degrees)
C1-S2-C3: 101.5
S2-C3-C4: 115.2
C3-C4-C5: 113.2
C4-C5-C6: 121.4
C4-C5-C11: 120.7
C6-C5-C11: 117.7
C5-C6-C7: 121.3
C6-C7-C8: 120.5
C7-C8-N9: 120.8
C7-C8-C10: 118.6
N9-C8-C10: 120.6
C8-C10-C11: 120.4
C10-C11-C5: 121.5